Bond lengths and angles (calculated, gas phase, atoms numbered as in the SMILES, hydrogens last):

COc1cccc2cc(C(C)(C)C)[nH]c12:

| bond | length (Å) |
| --- | --- |
| C1-O2 | 1.414 |
| O2-C3 | 1.364 |
| C3:C4 | 1.383 |
| C4:C5 | 1.413 |
| C5:C6 | 1.379 |
| C6:C7 | 1.406 |
| C7:C8 | 1.434 |
| C8:C9 | 1.372 |
| C9-C10 | 1.503 |
| C10-C11 | 1.525 |
| C10-C12 | 1.532 |
| C10-C13 | 1.532 |
| C9:N14 | 1.381 |
| N14:C15 | 1.370 |
| C15:C3 | 1.397 |
| C15:C7 | 1.403 |
| C1-H16 | 1.091 |
| C1-H17 | 1.085 |
| C1-H18 | 1.091 |
| C4-H19 | 1.079 |
| C5-H20 | 1.081 |
| C6-H21 | 1.081 |
| C8-H22 | 1.076 |
| C11-H23 | 1.090 |
| C11-H24 | 1.090 |
| C11-H25 | 1.090 |
| C12-H26 | 1.091 |
| C12-H27 | 1.091 |
| C12-H28 | 1.090 |
| C13-H29 | 1.091 |
| C13-H30 | 1.090 |
| C13-H31 | 1.091 |
| N14-H32 | 1.002 |

| angle | value (degrees) |
| --- | --- |
| C1-O2-C3 | 116.2 |
| O2-C3-C4 | 126.6 |
| O2-C3-C15 | 115.7 |
| C4-C3-C15 | 117.7 |
| C3-C4-C5 | 120.2 |
| C4-C5-C6 | 122.1 |
| C5-C6-C7 | 118.3 |
| C6-C7-C8 | 134.7 |
| C6-C7-C15 | 119.1 |
| C8-C7-C15 | 106.2 |
| C7-C8-C9 | 107.8 |
| C8-C9-C10 | 130.8 |
| C8-C9-N14 | 108.5 |
| C10-C9-N14 | 120.7 |

COc1cccc2cc(C(C)C)[nH]c12:

| bond | length (Å) |
| --- | --- |
| C1-O2 | 1.415 |
| O2-C3 | 1.364 |
| C3:C4 | 1.383 |
| C4:C5 | 1.412 |
| C5:C6 | 1.379 |
| C6:C7 | 1.406 |
| C7:C8 | 1.435 |
| C8:C9 | 1.371 |
| C9-C10 | 1.496 |
| C10-C11 | 1.530 |
| C10-C12 | 1.522 |
| C9:N13 | 1.380 |
| N13:C14 | 1.370 |
| C14:C3 | 1.397 |
| C14:C7 | 1.403 |
| C1-H15 | 1.091 |
| C1-H16 | 1.085 |
| C1-H17 | 1.091 |
| C4-H18 | 1.079 |
| C5-H19 | 1.081 |
| C6-H20 | 1.081 |
| C8-H21 | 1.076 |
| C10-H22 | 1.095 |
| C11-H23 | 1.090 |
| C11-H24 | 1.090 |
| C11-H25 | 1.090 |
| C12-H26 | 1.090 |
| C12-H27 | 1.089 |
| C12-H28 | 1.089 |
| N13-H29 | 1.003 |

| angle | value (degrees) |
| --- | --- |
| C1-O2-C3 | 116.2 |
| O2-C3-C4 | 126.5 |
| O2-C3-C14 | 115.8 |
| C4-C3-C14 | 117.7 |
| C3-C4-C5 | 120.2 |
| C4-C5-C6 | 122.1 |
| C5-C6-C7 | 118.3 |
| C6-C7-C8 | 134.7 |
| C6-C7-C14 | 119.1 |
| C8-C7-C14 | 106.2 |
| C7-C8-C9 | 107.7 |
| C8-C9-C10 | 131.0 |
| C8-C9-N13 | 108.6 |
| C10-C9-N13 | 120.4 |

COc1cccc2cc(CN)[nH]c12:

| bond | length (Å) |
| --- | --- |
| C1-O2 | 1.414 |
| O2-C3 | 1.363 |
| C3:C4 | 1.382 |
| C4:C5 | 1.413 |
| C5:C6 | 1.379 |
| C6:C7 | 1.406 |
| C7:C8 | 1.434 |
| C8:C9 | 1.370 |
| C9-C10 | 1.491 |
| C10-N11 | 1.464 |
| C9:N12 | 1.374 |
| N12:C13 | 1.369 |
| C13:C3 | 1.399 |
| C13:C7 | 1.405 |
| C1-H14 | 1.085 |
| C1-H15 | 1.091 |
| C1-H16 | 1.091 |
| C4-H17 | 1.079 |
| C5-H18 | 1.081 |
| C6-H19 | 1.081 |
| C8-H20 | 1.077 |
| C10-H21 | 1.093 |
| C10-H22 | 1.092 |
| N11-H23 | 1.012 |
| N11-H24 | 1.011 |
| N12-H25 | 1.004 |

| angle | value (degrees) |
| --- | --- |
| C1-O2-C3 | 116.1 |
| O2-C3-C4 | 126.5 |
| O2-C3-C13 | 115.8 |
| C4-C3-C13 | 117.7 |
| C3-C4-C5 | 120.2 |
| C4-C5-C6 | 122.1 |
| C5-C6-C7 | 118.3 |
| C6-C7-C8 | 134.7 |
| C6-C7-C13 | 119.1 |
| C8-C7-C13 | 106.2 |
| C7-C8-C9 | 107.2 |
| C8-C9-C10 | 131.0 |
| C8-C9-N12 | 109.3 |
| C10-C9-N12 | 119.7 |

COc1cccc2cc(N(C)C)[nH]c12:

| bond | length (Å) |
| --- | --- |
| C1-O2 | 1.414 |
| O2-C3 | 1.364 |
| C3:C4 | 1.385 |
| C4:C5 | 1.409 |
| C5:C6 | 1.381 |
| C6:C7 | 1.404 |
| C7:C8 | 1.437 |
| C8:C9 | 1.373 |
| C9-N10 | 1.392 |
| N10-C11 | 1.458 |
| N10-C12 | 1.450 |
| C9:N13 | 1.379 |
| N13:C14 | 1.376 |
| C14:C3 | 1.393 |
| C14:C7 | 1.402 |
| C1-H15 | 1.091 |
| C1-H16 | 1.085 |
| C1-H17 | 1.091 |
| C4-H18 | 1.079 |
| C5-H19 | 1.081 |
| C6-H20 | 1.081 |
| C8-H21 | 1.075 |
| C11-H22 | 1.086 |
| C11-H23 | 1.097 |
| C11-H24 | 1.088 |
| C12-H25 | 1.098 |
| C12-H26 | 1.087 |
| C12-H27 | 1.088 |
| N13-H28 | 1.002 |

| angle | value (degrees) |
| --- | --- |
| C1-O2-C3 | 116.2 |
| O2-C3-C4 | 126.5 |
| O2-C3-C14 | 115.8 |
| C4-C3-C14 | 117.7 |
| C3-C4-C5 | 120.0 |
| C4-C5-C6 | 122.2 |
| C5-C6-C7 | 118.4 |
| C6-C7-C8 | 134.6 |
| C6-C7-C14 | 118.9 |
| C8-C7-C14 | 106.5 |
| C7-C8-C9 | 107.0 |
| C8-C9-N10 | 131.0 |
| C8-C9-N13 | 109.5 |
| N10-C9-N13 | 119.5 |